Computed conformers (isolated molecules, atoms numbered as in the SMILES, hydrogens last, from a machine-learned potential, ±0.1 kcal/mol)

C(=N\c1ccccc1)/[C@H]1CCNS1:

| conformer | shape | ΔE (kcal/mol) |
| --- | --- | --- |
| 1 | C1-N2-C3-C4 -45°; N2-C1-C9-C10 -19° | 0.00 |
| 2 | C1-N2-C3-C4 -136°; N2-C1-C9-C10 4° | 1.53 |
| 3 | C1-N2-C3-C4 -136°; N2-C1-C9-C10 135° | 1.79 |
| 4 | C1-N2-C3-C4 87°; N2-C1-C9-C10 130° | 2.19 |

C(=N/c1ccccc1)/[C@H]1N[C@H]2CCOC[C@@H]2[C@@H]2CCCC[C@@H]21:

| conformer | shape | ΔE (kcal/mol) |
| --- | --- | --- |
| 1 | C1-N2-C3-C4 -77°; N2-C1-C9-N10 114°; C1 on C9 equatorial; C12 on C11 equatorial; C15 on C16 equatorial; C18 on C17 axial; C21 on C22 equatorial; N10 on C11 equatorial; C17 on C16 equatorial; C16 on C17 equatorial; C9 on C22 axial | 0.00 |
| 2 | C1-N2-C3-C4 -79°; N2-C1-C9-N10 118° | 5.62 |
| 3 | C1-N2-C3-C4 -73°; N2-C1-C9-N10 118° | 5.62 |
| 4 | C1-N2-C3-C4 -65°; N2-C1-C9-N10 114° | 6.62 |
| 5 | C1-N2-C3-C4 -65°; N2-C1-C9-N10 119° | 6.64 |

C(=N/c1ccccc1)/N1CCCCC1:

| conformer | shape | ΔE (kcal/mol) |
| --- | --- | --- |
| 1 | C1-N2-C3-C4 -114°; N2-C1-N9-C10 -175° | 0.00 |
| 2 | C1-N2-C3-C4 -120°; N2-C1-N9-C10 -175° | 0.02 |
| 3 | C1-N2-C3-C4 -68°; N2-C1-N9-C10 161° | 0.20 |
| 4 | C1-N2-C3-C4 -81°; N2-C1-N9-C10 167° | 0.27 |
| 5 | C1-N2-C3-C4 102°; N2-C1-N9-C10 -13° | 4.64 |

C(=N/c1ccccc1)/Oc1ccccc1:

| conformer | shape | ΔE (kcal/mol) |
| --- | --- | --- |
| 1 | C1-N2-C3-C4 124°; N2-C1-O9-C10 171°; C1-O9-C10-C11 140° | 0.00 |
| 2 | C1-N2-C3-C4 -92°; N2-C1-O9-C10 -180°; C1-O9-C10-C11 -91° | 1.03 |
| 3 | C1-N2-C3-C4 132°; N2-C1-O9-C10 -31°; C1-O9-C10-C11 -41° | 1.63 |

C(=N\c1ccccc1)/Oc1ccccc1:

| conformer | shape | ΔE (kcal/mol) |
| --- | --- | --- |
| 1 | C1-N2-C3-C4 -130°; N2-C1-O9-C10 2°; C1-O9-C10-C11 -104° | 0.00 |
| 2 | C1-N2-C3-C4 -133°; N2-C1-O9-C10 1°; C1-O9-C10-C11 -91° | 0.02 |
| 3 | C1-N2-C3-C4 -51°; N2-C1-O9-C10 -2°; C1-O9-C10-C11 84° | 0.06 |
| 4 | C1-N2-C3-C4 -91°; N2-C1-O9-C10 180°; C1-O9-C10-C11 -91° | 3.11 |

C(=N/c1ccccc1)/Oc1ccoc1:

| conformer | shape | ΔE (kcal/mol) |
| --- | --- | --- |
| 1 | C1-N2-C3-C4 -59°; N2-C1-O9-C10 168°; C1-O9-C10-C11 144° | 0.00 |
| 2 | C1-N2-C3-C4 -123°; N2-C1-O9-C10 -177°; C1-O9-C10-C11 56° | 0.29 |
| 3 | C1-N2-C3-C4 -93°; N2-C1-O9-C10 -176°; C1-O9-C10-C11 54° | 0.53 |